Conformers of O=C(O)[C@@H]1[C@@H]2CCCC[C@@H]2CC[C@@H]1C(=O)O, computed (gas phase, atoms numbered as in the SMILES, hydrogens last, ±0.1 kcal/mol)

| conformer | shape | energy above the lowest (kcal/mol) |
| --- | --- | --- |
| 1 | O1-C2-O3-H17 -1°; O1-C2-C4-C5 131°; C12-C13-C14-O15 -1°; C13-C14-O16-H34 3°; C2 on C4 equatorial; C6 on C5 axial; C9 on C10 equatorial; C14 on C13 axial; C4 on C5 equatorial; C11 on C10 axial; hydrogen bond O16-H···O1 1.72 Å | 0.00 |
| 2 | O1-C2-O3-H17 -1°; O1-C2-C4-C5 176°; C12-C13-C14-O15 14°; C13-C14-O16-H34 -178°; C2 on C4 equatorial; C6 on C5 axial; C9 on C10 equatorial; C14 on C13 axial; C4 on C5 equatorial; C11 on C10 axial | 1.46 |
| 3 | O1-C2-O3-H17 -2°; O1-C2-C4-C5 167°; C12-C13-C14-O15 -141°; C13-C14-O16-H34 175°; C2 on C4 equatorial; C6 on C5 axial; C9 on C10 equatorial; C14 on C13 axial; C4 on C5 equatorial; C11 on C10 axial | 1.54 |
| 4 | O1-C2-O3-H17 -179°; O1-C2-C4-C5 131°; C12-C13-C14-O15 -1°; C13-C14-O16-H34 3°; C2 on C4 equatorial; C6 on C5 axial; C9 on C10 equatorial; C14 on C13 axial; C4 on C5 equatorial; C11 on C10 axial; hydrogen bond O16-H···O1 1.70 Å | 4.36 |
| 5 | O1-C2-O3-H17 2°; O1-C2-C4-C5 -5°; C12-C13-C14-O15 12°; C13-C14-O16-H34 -179° | 5.53 |